Electron affinities of radicals, computed (isolated molecules, 298.15 K, from a machine-learned potential, ±2 kJ/mol)

radical: anion; electron affinity (kJ/mol)
CP(C)[CH]C(=O)C(=O)COC(F)(F)F: CP(C)[CH-]C(=O)C(=O)COC(F)(F)F; 272
CP(C)CC(=O)C(=O)[CH]OC(F)(F)F: CP(C)CC(=O)C(=O)[CH-]OC(F)(F)F; 269
CP(C)[CH]C(=O)C(=O)C[N+](=O)[O-]: CP(C)[CH-]C(=O)C(=O)C[N+](=O)[O-]; 285
CP(C)[CH]C(=O)C(=O)Cc1cccs1: CP(C)[CH-]C(=O)C(=O)Cc1cccs1; 253
CP(C)CC(=O)C(=O)[CH]c1cccs1: CP(C)CC(=O)C(=O)[CH-]c1cccs1; 240
[CH2]S(=O)(=O)CC(=O)C(=O)CC1CCC1: [CH2-]S(=O)(=O)CC(=O)C(=O)CC1CCC1; 271
CS(=O)(=O)[CH]C(=O)C(=O)CC1CCC1: CS(=O)(=O)[CH-]C(=O)C(=O)CC1CCC1; 344
CS(=O)(=O)CC(=O)C(=O)[CH]C1CCC1: CS(=O)(=O)CC(=O)C(=O)[CH-]C1CCC1; 262
[CH2]S(=O)(=O)CC(=O)C(=O)CS(C)(=O)=O: [CH2-]S(=O)(=O)CC(=O)C(=O)CS(C)(=O)=O; 278
CS(=O)(=O)[CH]C(=O)C(=O)CS(C)(=O)=O: CS(=O)(=O)[CH-]C(=O)C(=O)CS(C)(=O)=O; 380
CS[CH]C(=O)C(C)=O: CS[CH-]C(=O)C(C)=O; 211
[CH2]C(=O)C(=O)CSC: [CH2-]C(=O)C(=O)CSC; 238
C[Si](C)(C)[CH]C(=O)C(=O)C[N+](=O)[O-]: C[Si](C)(C)[CH-]C(=O)C(=O)C[N+](=O)[O-]; 310
Cc1ccc([CH]C(=O)C(=O)CC(C)C)cc1: Cc1ccc([CH-]C(=O)C(=O)CC(C)C)cc1; 234
Cc1ccc(CC(=O)C(=O)[CH]C(C)C)cc1: Cc1ccc(CC(=O)C(=O)[CH-]C(C)C)cc1; 230